**Calculated electron affinities of radicals (gas phase, 298.15 K, from a machine-learned potential, ±0.5 kcal/mol)**

{"radical": "C=C(C)C1=C[C](C(N)=O)C1", "anion": "C=C(C)C1=C[C-](C(N)=O)C1", "electron_affinity_kcal_per_mol": 34.2}
{"radical": "C=C(C)C1=CC(C([NH])=O)C1", "anion": "C=C(C)C1=CC(C([NH-])=O)C1", "electron_affinity_kcal_per_mol": 67.6}
{"radical": "C=C(C)C1=CC(CC[O])C1", "anion": "C=C(C)C1=CC(CC[O-])C1", "electron_affinity_kcal_per_mol": 46.1}